## Vibrations of Cc1cnc(Cl)cc1Cl, C6H5Cl2N, computed (gas phase, harmonic)

Vibrational wavenumbers, cm⁻¹: 112, 156, 172, 205, 258, 318, 392, 407, 448, 471, 600, 671, 729, 737, 868, 884, 938, 1021, 1068, 1076, 1158, 1237, 1262, 1316, 1358, 1426, 1489, 1489, 1500, 1591, 1622, 3046, 3114, 3138, 3174, 3232
Zero-point energy: 255.3 kJ/mol
Entropy at 298.15 K (vibrations below 60 cm^-1 counted as 60): 378.2 J/(mol K)
Rotational constants (GHz): 2.216, 0.748, 0.561